Calculated proton affinities (isolated molecules, 298.15 K, ±2 kJ/mol)

**O=C(CC(O)CC1CC1)OO**

| ion formed | atom | proton affinity (kJ/mol) |
| --- | --- | --- |
| OOC(=[OH+])CC(O)CC1CC1 | O | 846.4 |

**O=C(CC(O)CCl)OO**

| ion formed | atom | proton affinity (kJ/mol) |
| --- | --- | --- |
| OOC(=[OH+])CC(O)CCl | O | 823.6 |